**Reaction thermochemistry (computed, isolated molecules, 298.15 K, ±3 kJ/mol)**

reaction	type	ΔH (kJ/mol)	ΔG (kJ/mol)
CN(C)c1ccncn1 + chlorine, ClCl = CN(CCl)c1ccncn1 + hydrogen chloride, Cl	chlorination of a saturated carbon	-133	-128
CN(C)c1nccc(-c2ccccc2)n1 + nitric acid, O[N+](=O)[O-] = CN(C)c1ncc([N+](=O)[O-])c(-c2ccccc2)n1 + water, O	nitration of the aromatic ring with nitric acid	-103	-98
CN(C)c1nccc(C#N)n1 + water, O = CN(C)c1nccc(C(N)=O)n1	addition of water to the C≡N bond	-100	-51
CN(C)c1nccc(F)n1 + nitric acid, O[N+](=O)[O-] = CN(C)c1ncc([N+](=O)[O-])c(F)n1 + water, O	nitration of the aromatic ring with nitric acid	-98	-94